Enthalpies of isomers (computed, isolated molecules, 298.15 K)

C9H11NO2 (±2 kJ/mol):

isomer: ΔH relative to the lowest isomer listed (kJ/mol)
- COc1cccc(NCC=O)c1: 139
- Cc1cccc(NCC(=O)O)c1: 0
- CCOc1cccc(C(N)=O)c1: 19
- O=Cc1cccc(NCCO)c1: 96
- CC(=O)COc1cccc(N)c1: 84
- CNc1cccc(OC(C)=O)c1: 45
- NCc1cccc(OCC=O)c1: 144
- Cc1cccc(OCC(N)=O)c1: 25
- CC(=O)c1cccc(NCO)c1: 59
- CC(=O)c1cccc(OCN)c1: 73
- CNc1cccc(C(=O)OC)c1: 42
- O=CCNc1cccc(CO)c1: 114

C13H16FN (±1 kJ/mol):

- Fc1ccc(/N=C/C2CCCCC2)cc1: 0
- Fc1ccc(/N=C\C2CCCCC2)cc1: 10

C11H20O2 (±1 kJ/mol):

- CC(=O)[C@H]1CCOC[C@H]1C(C)(C)C: 6
- CC(=O)[C@H]1CCOC[C@@H]1C(C)(C)C: 0

C13H13NO4 (±1.2 kJ/mol):

- C=C[C@H](O/C=C\c1ccc([N+](=O)[O-])cc1)C(C)=O: 0
- C=C[C@H](O/C=C/c1ccc([N+](=O)[O-])cc1)C(C)=O: 0

C10H11ClFN5O4 (±1.3 kJ/mol):

- CC(=O)[C@]1(Cl)N[C@H](F)C[C@]1(/C=N\O)C(=O)Oc1cnn[nH]1: 7
- CC(=O)[C@]1(Cl)N[C@H](F)C[C@@]1(/C=N/O)C(=O)Oc1cnn[nH]1: 12
- CC(=O)[C@]1(Cl)N[C@@H](F)C[C@]1(/C=N/O)C(=O)Oc1cnn[nH]1: 11
- CC(=O)[C@]1(Cl)N[C@H](F)C[C@]1(/C=N/O)C(=O)Oc1cnn[nH]1: 0

C7H10OS (±1.7 kJ/mol):

- S=C(CC1CC1)[C@H]1CO1: 173
- C=C/C=C/O[C@H](S)C=C: 124
- C=C/C=C(\S)C(=O)CC: 0

C5H9NO5 (±2 kJ/mol):

- COC(=O)C[C@H](O)C[N+](=O)[O-]: 4
- COC(=O)C[C@H](O)CON=O: 8
- CC(=O)OC[C@H](O)C[N+](=O)[O-]: 0

C5H11NO3 (±0.8 kJ/mol):

- COCC/C(CO)=N/O: 0
- COCC/C(CO)=N\O: 3